# Bond dissociation enthalpy by substituent, calculated (gas phase, 298.15 K, from a machine-learned potential, ±0.02 eV)

substituent: molecule | product | bond dissociation enthalpy (eV)
ethyl: CCN1CC(O)CC1=O | CCN1C[C](O)CC1=O + [H] | 4.130
phenyl: O=C1CC(O)CN1c1ccccc1 | O=C1C[C](O)CN1c1ccccc1 + [H] | 4.131
benzyl: O=C1CC(O)CN1Cc1ccccc1 | O=C1C[C](O)CN1Cc1ccccc1 + [H] | 4.136
amino: NN1CC(O)CC1=O | NN1C[C](O)CC1=O + [H] | 4.138
formyl: O=CN1CC(O)CC1=O | O=CN1C[C](O)CC1=O + [H] | 4.143
carbamoyl: NC(=O)N1CC(O)CC1=O | NC(=O)N1C[C](O)CC1=O + [H] | 4.148
methylsulfonyl: CS(=O)(=O)N1CC(O)CC1=O | CS(=O)(=O)N1C[C](O)CC1=O + [H] | 4.165
hydroxy: O=C1CC(O)CN1O | O=C1C[C](O)CN1O + [H] | 4.166